# Bond dissociation enthalpies, calculated (gas phase, 298.15 K, machine-learned potential, ±2 kJ/mol)

## C=COC(Br)C=C

bond	radicals formed	bond dissociation enthalpy (kJ/mol)
C-O	C=C[O] + C=C[CH]Br	215.7
C-Br	C=C[CH]OC=C + bromine atom ([Br])	228.5
C-H	C=CO[C](Br)C=C + hydrogen atom ([H])	360.5
C-C	C=CO[CH]Br + vinyl radical ([CH]=C)	416.7
C-O	vinyl radical ([CH]=C) + C=CC([O])Br	419.2
C-H	C=[C]C(Br)OC=C + hydrogen atom ([H])	456.7
C-H	C=[C]OC(Br)C=C + hydrogen atom ([H])	461.7
C-H	[CH]=CC(Br)OC=C + hydrogen atom ([H])	468.1
C-H	[CH]=COC(Br)C=C + hydrogen atom ([H])	476.8

## C=Cc1cnc(C(C)(C)C)nc1

bond	radicals formed	bond dissociation enthalpy (kJ/mol)
C-C	C=Cc1cnc([C](C)C)nc1 + methyl radical ([CH3])	309.5
C-C	C=Cc1cn[c]nc1 + tert-butyl radical (C[C](C)C)	414.4
C-H	[CH2]C(C)(C)c1ncc(C=C)cn1 + hydrogen atom ([H])	427.7
C-H	C=[C]c1cnc(C(C)(C)C)nc1 + hydrogen atom ([H])	432.5
C-H	C=Cc1[c]nc(C(C)(C)C)nc1 + hydrogen atom ([H])	437.7
C-H	[CH]=Cc1cnc(C(C)(C)C)nc1 + hydrogen atom ([H])	464.6
C-C	vinyl radical ([CH]=C) + CC(C)(C)c1nc[c]cn1	490.8

## CC(C)C1COC(O)C1

bond	radicals formed	bond dissociation enthalpy (kJ/mol)
C-C	isopropyl radical (C[CH]C) + OC1C[CH]CO1	361.0
C-C	methyl radical ([CH3]) + C[CH]C1COC(O)C1	371.4
C-H	CC(C)C1[CH]OC(O)C1 + hydrogen atom ([H])	396.6
C-H	CC(C)C1CO[C](O)C1 + hydrogen atom ([H])	402.0
C-H	CC(C)[C]1COC(O)C1 + hydrogen atom ([H])	407.0
C-H	C[C](C)C1COC(O)C1 + hydrogen atom ([H])	408.2
C-O	CC(C)C1C[CH]OC1 + hydroxyl radical ([OH])	413.1
C-H	CC(C)C1[CH]C(O)OC1 + hydrogen atom ([H])	419.3
C-H	[CH2]C(C)C1COC(O)C1 + hydrogen atom ([H])	426.7
O-H	CC(C)C1COC([O])C1 + hydrogen atom ([H])	443.6

## C=CC(OC=N)c1ccc(N)cc1

bond	radicals formed	bond dissociation enthalpy (kJ/mol)
C-O	C=C[CH]c1ccc(N)cc1 + N=C[O]	248.3
C-H	C=C[C](OC=N)c1ccc(N)cc1 + hydrogen atom ([H])	341.5
C-C	C=C[CH]OC=N + Nc1cc[c]cc1	366.4
C-C	vinyl radical ([CH]=C) + N=CO[CH]c1ccc(N)cc1	374.2
N-H	C=CC(OC=N)c1ccc([NH])cc1 + hydrogen atom ([H])	379.4
C-O	C=CC([O])c1ccc(N)cc1 + [CH]=N	410.5
N-H	C=CC(OC=[N])c1ccc(N)cc1 + hydrogen atom ([H])	411.9
C-H	C=CC(O[C]=N)c1ccc(N)cc1 + hydrogen atom ([H])	420.2
C-N	C=CC(OC=N)c1cc[c]cc1 + amino radical ([NH2])	436.4
C-H	C=[C]C(OC=N)c1ccc(N)cc1 + hydrogen atom ([H])	459.1
C-H	[CH]=CC(OC=N)c1ccc(N)cc1 + hydrogen atom ([H])	467.7
C-H	C=CC(OC=N)c1[c]cc(N)cc1 + hydrogen atom ([H])	472.8
C-H	C=CC(OC=N)c1c[c]c(N)cc1 + hydrogen atom ([H])	473.1